## Computed bonds broken and formed (gas phase, 298.15 K, bond dissociation enthalpies in kcal/mol, ±0.7 kcal/mol)

Nc1ccc(COP(=O)(O)OP(=O)(O)O)cc1 + hydrogen peroxide, OO -> O=P(O)(O)OP(=O)(O)O + Nc1ccc(COO)cc1; broken P-O in Nc1ccc(COP(=O)(O)OP(=O)(O)O)cc1 120.8, O-O in hydrogen peroxide, OO 50.1; formed P-O in O=P(O)(O)OP(=O)(O)O 128.0, O-O in Nc1ccc(COO)cc1 45.2; ΔH 170.9 - 173.2 = -2.3 kcal/mol